Calculated conformers of C/N=C(/CCl)CC#N (gas phase, atoms numbered as in the SMILES, hydrogens last, ±0.4 kJ/mol):

conformer,shape,relative energy (kJ/mol)
1,N2-C3-C4-Cl5 -119°; N2-C3-C6-C7 -83°,0.00
2,N2-C3-C4-Cl5 -123°; N2-C3-C6-C7 62°,1.48